Proton affinities, computed (isolated molecules, 298.15 K, from a machine-learned potential, ±2 kJ/mol)

CSC1CCCC(Cc2ccccc2)N1

| ion formed | atom | proton affinity (kJ/mol) |
| --- | --- | --- |
| CSC1CCCC(Cc2ccccc2)[NH2+]1 | N | 966 |

CSC1CCCC(F)N1

| ion formed | atom | proton affinity (kJ/mol) |
| --- | --- | --- |
| CSC1CCCC(F)[NH2+]1 | N | 908 |
| C[SH+]C1CCCC(F)N1 | S | 880 |

CSC1CCCC(N(C)C)N1

| ion formed | atom | proton affinity (kJ/mol) |
| --- | --- | --- |
| CSC1CCCC([NH+](C)C)N1 | N | 965 |
| CSC1CCCC(N(C)C)[NH2+]1 | N | 959 |

CSC1CCCC(N)N1

| ion formed | atom | proton affinity (kJ/mol) |
| --- | --- | --- |
| CSC1CCCC(N)[NH2+]1 | N | 960 |
| CSC1CCCC([NH3+])N1 | N | 950 |
| C[SH+]C1CCCC(N)N1 | S | 863 |

CSC1CCCC(NC(C)=O)N1

| ion formed | atom | proton affinity (kJ/mol) |
| --- | --- | --- |
| CSC1CCCC(NC(C)=O)[NH2+]1 | N | 979 |
| CSC1CCCC(NC(C)=[OH+])N1 | O | 938 |

CSC1CCCC(S)N1

| ion formed | atom | proton affinity (kJ/mol) |
| --- | --- | --- |
| CSC1CCCC(S)[NH2+]1 | N | 938 |

CSC1CCCC(SC)N1

| ion formed | atom | proton affinity (kJ/mol) |
| --- | --- | --- |
| CSC1CCCC(SC)[NH2+]1 | N | 948 |
| CSC1CCCC([SH+]C)N1 | S | 855 |

CSC1CCCC(c2ccccc2)N1

| ion formed | atom | proton affinity (kJ/mol) |
| --- | --- | --- |
| CSC1CCCC(c2ccccc2)[NH2+]1 | N | 960 |

ClC1CCCC(Br)N1

| ion formed | atom | proton affinity (kJ/mol) |
| --- | --- | --- |
| ClC1CCCC(Br)[NH2+]1 | N | 873 |

ClC1CCCC(Cc2ccccc2)N1

| ion formed | atom | proton affinity (kJ/mol) |
| --- | --- | --- |
| ClC1CCCC(Cc2ccccc2)[NH2+]1 | N | 931 |

ClC1CCCCN1

| ion formed | atom | proton affinity (kJ/mol) |
| --- | --- | --- |
| ClC1CCCC[NH2+]1 | N | 904 |

FC(F)(F)C1CCCC(Br)N1

| ion formed | atom | proton affinity (kJ/mol) |
| --- | --- | --- |
| FC(F)(F)C1CCCC(Br)[NH2+]1 | N | 863 |